A distorted molecule: calculated positions (Å) and forces (eV/Å, ±0.009); atoms in the order of the SMILES, hydrogens last

## CC(C)(C)CC(=O)[C@@H](O)Oc1ccccc1

Energy above the relaxed shape: 3.660 eV

34
positions, forces
C -1.958 1.234 1.560 5.189 -4.592 -7.001
C -2.153 -0.351 1.720 1.021 3.248 -0.868
C -2.110 -0.495 3.164 -0.553 -4.795 3.083
C -3.402 -0.794 1.075 -1.562 2.167 0.687
C -1.081 -1.100 1.055 4.498 -0.849 0.569
C 0.400 -0.593 1.541 -4.183 0.990 -6.658
O 0.900 -0.952 2.496 2.986 -1.880 5.844
C 1.225 0.276 0.526 0.304 -0.689 0.599
O 2.389 0.744 1.178 -1.602 0.582 -2.324
O 1.476 -0.671 -0.560 -1.114 -0.187 4.164
C 1.850 -0.138 -1.659 2.707 1.281 -5.678
C 2.417 1.149 -1.892 -1.096 1.621 3.789
C 2.789 1.655 -3.096 -0.562 -2.775 -3.122
C 2.740 0.797 -4.346 -1.064 1.623 9.081
C 2.366 -0.444 -4.063 -1.457 -4.127 -2.030
C 1.911 -0.919 -2.812 -0.812 -2.216 0.432
H -1.013 1.544 1.939 0.520 0.329 0.731
H -1.860 1.487 0.354 -0.407 -0.537 2.799
H -2.711 1.710 1.884 -5.442 3.567 2.685
H -2.313 -1.664 3.421 0.654 2.287 -0.432
H -1.232 -0.241 3.779 -0.060 0.118 -0.922
H -2.951 -0.067 3.635 -1.021 0.941 0.428
H -3.395 -0.551 0.032 0.002 -0.107 -0.622
H -4.253 -0.268 1.529 -0.005 -0.067 -0.165
H -3.557 -1.801 1.255 -0.304 -2.189 0.045
H -1.044 -2.204 1.238 -0.391 0.858 0.429
H -1.009 -1.054 -0.005 -0.530 0.576 -1.024
H 0.625 1.077 0.103 0.268 0.296 0.128
H 2.519 0.117 1.860 0.423 -1.060 1.423
H 2.434 1.850 -0.964 0.228 -1.101 -1.846
H 3.039 2.660 -3.181 0.629 1.500 -0.038
H 3.069 1.177 -5.158 1.904 2.128 -5.590
H 2.278 -1.190 -4.954 0.291 1.184 1.762
H 1.581 -2.019 -2.707 0.540 1.880 -0.357